Relaxed molecules, calculated positions (Å). Atoms in the order of the SMILES, hydrogens last

CS(=O)(=O)c1ccc(-c2cccs2)o1

{"atoms": ["C", "S", "O", "O", "C", "C", "C", "C", "C", "C", "C", "C", "S", "O", "H", "H", "H", "H", "H", "H", "H", "H"],
 "positions": [[0.94, 3.44, -0.22], [0.42, 2.59, -1.67], [-0.97, 2.83, -1.84], [1.36, 2.86, -2.72], [0.66, 0.91, -1.26], [1.56, 0.01, -1.72], [1.27, -1.21, -1.04], [0.21, -0.94, -0.22], [-0.54, -1.75, 0.72], [-1.65, -1.38, 1.44], [-2.14, -2.43, 2.25], [-1.4, -3.57, 2.14], [-0.1, -3.38, 1.04], [-0.17, 0.36, -0.34], [2.0, 3.24, -0.05], [0.78, 4.5, -0.41], [0.33, 3.11, 0.62], [2.32, 0.2, -2.46], [1.76, -2.16, -1.16], [-2.09, -0.39, 1.37], [-3.01, -2.34, 2.89], [-1.55, -4.51, 2.64]]}

Bonds of each atom but hydrogen, with their lengths:
C1: S2 1.76, H15 1.09, H16 1.09, H17 1.09
S2: C1 1.76, O3 1.42, O4 1.43, C5 1.75
O3: S2 1.42
O4: S2 1.43
C5: S2 1.75, C6 1.35, O14 1.36
C6: C5 1.35, C7 1.43, H18 1.08
C7: C6 1.43, C8 1.37, H19 1.08
C8: C7 1.37, C9 1.45, O14 1.36
C9: C8 1.45, C10 1.37, S13 1.72
C10: C9 1.37, C11 1.41, H20 1.09
C11: C10 1.41, C12 1.36, H21 1.08
C12: C11 1.36, S13 1.71, H22 1.08
S13: C9 1.72, C12 1.71
O14: C5 1.36, C8 1.36

C#CCc1ccc(Br)o1

{"atoms": ["C", "C", "C", "C", "C", "C", "C", "Br", "O", "H", "H", "H", "H", "H"],
 "positions": [[-0.92, 0.34, 3.09], [-0.73, 0.78, 1.99], [-0.5, 1.32, 0.65], [0.05, 0.3, -0.3], [1.22, -0.38, -0.38], [1.13, -1.23, -1.53], [-0.1, -0.98, -2.05], [-0.96, -1.67, -3.54], [-0.77, -0.06, -1.33], [-1.09, -0.06, 4.06], [-1.43, 1.7, 0.24], [0.19, 2.16, 0.72], [2.05, -0.3, 0.31], [1.86, -1.92, -1.91]]}

Bonds of each atom but hydrogen, with their lengths:
C1: C2 1.20, H10 1.06
C2: C1 1.20, C3 1.46
C3: C2 1.46, C4 1.50, H11 1.09, H12 1.09
C4: C3 1.50, C5 1.36, O9 1.36
C5: C4 1.36, C6 1.43, H13 1.08
C6: C5 1.43, C7 1.36, H14 1.07
C7: C6 1.36, Br8 1.85, O9 1.35
Br8: C7 1.85
O9: C4 1.36, C7 1.35

OCC/C=C\c1cccc(B(O)O)c1

{"atoms": ["O", "C", "C", "C", "C", "C", "C", "C", "C", "C", "B", "O", "O", "C", "H", "H", "H", "H", "H", "H", "H", "H", "H", "H", "H", "H", "H"],
 "positions": [[-1.88, 3.0, 3.31], [-2.17, 2.34, 2.09], [-1.54, 0.96, 2.15], [-0.05, 1.01, 2.27], [0.85, 0.61, 1.36], [0.58, 0.08, 0.01], [-0.38, 0.63, -0.84], [-0.59, 0.1, -2.11], [0.16, -0.99, -2.54], [1.15, -1.55, -1.73], [2.03, -2.76, -2.18], [1.86, -3.42, -3.36], [3.04, -3.17, -1.36], [1.35, -0.99, -0.46], [-2.24, 3.89, 3.27], [-3.26, 2.25, 1.96], [-1.77, 2.9, 1.24], [-1.85, 0.39, 1.28], [-1.95, 0.46, 3.03], [0.33, 1.38, 3.22], [1.89, 0.65, 1.64], [-0.95, 1.49, -0.52], [-1.33, 0.54, -2.76], [-0.02, -1.37, -3.54], [1.12, -3.1, -3.88], [3.51, -3.92, -1.74], [2.11, -1.41, 0.18]]}

Bonds of each atom but hydrogen, with their lengths:
O1: C2 1.42, H15 0.96
C2: O1 1.42, C3 1.52, H16 1.10, H17 1.09
C3: C2 1.52, C4 1.50, H18 1.09, H19 1.09
C4: C3 1.50, C5 1.34, H20 1.09
C5: C4 1.34, C6 1.48, H21 1.08
C6: C5 1.48, C7 1.40, C14 1.40
C7: C6 1.40, C8 1.39, H22 1.08
C8: C7 1.39, C9 1.39, H23 1.08
C9: C8 1.39, C10 1.40, H24 1.08
C10: C9 1.40, B11 1.56, C14 1.40
B11: C10 1.56, O12 1.36, O13 1.36
O12: B11 1.36, H25 0.96
O13: B11 1.36, H26 0.96
C14: C6 1.40, C10 1.40, H27 1.08